Distorted molecules: calculated positions (bohr) and forces (hartree/bohr, ±0.00018); atoms in the order of the SMILES, hydrogens last

**C=C(C)/C=C(/O)CNC(C)=O**

Energy above the relaxed shape: 0.0168 hartree

atom x y z Fx Fy Fz
C1 -2.417 3.651 1.688 0.0333 -0.0104 -0.0293
C2 0.015 4.392 1.185 -0.0296 -0.0306 -0.0214
C3 1.139 6.649 2.320 0.0060 0.0309 -0.0085
C4 1.608 3.036 -0.693 -0.0027 -0.0051 0.0079
C5 1.969 0.491 -0.727 -0.0002 0.0286 -0.0074
O6 3.532 -0.414 -2.534 0.0000 -0.0304 -0.0010
C7 0.943 -1.376 1.134 0.0139 -0.0186 -0.0204
N8 -1.058 -3.015 0.032 0.1083 -0.0131 -0.0159
C9 -0.318 -4.974 -1.467 -0.0246 0.0115 -0.0049
C10 -2.389 -6.638 -2.361 -0.0225 0.0010 -0.0155
O11 1.831 -5.322 -2.214 0.0146 0.0051 0.0063
H12 -3.513 4.671 2.985 -0.0145 0.0111 0.0170
H13 -3.333 2.121 0.597 0.0086 0.0106 0.0096
H14 2.818 6.135 3.371 0.0040 0.0030 0.0036
H15 1.721 8.069 0.819 -0.0051 -0.0181 0.0160
H16 -0.229 7.593 3.528 0.0026 0.0013 0.0036
H17 2.664 4.186 -2.084 -0.0065 -0.0091 0.0101
H18 3.391 -2.298 -2.535 0.0019 0.0203 -0.0005
H19 0.110 -0.429 2.667 -0.0068 0.0122 0.0208
H20 2.639 -2.514 1.764 -0.0243 0.0044 -0.0047
H21 -2.750 -2.759 0.492 -0.0685 0.0075 0.0184
H22 -2.700 -6.407 -4.427 0.0068 0.0004 0.0138
H23 -4.208 -6.255 -1.451 0.0046 -0.0023 0.0006
H24 -1.836 -8.563 -2.052 0.0008 -0.0102 0.0019

Bond to hydrogen, length, relaxed length, force on H away from its neighbour:
C1–H12 1.981 2.045 0.0249
C1–H13 2.091 2.043 -0.0165
C3–H14 2.046 2.062 0.0044
C3–H15 2.147 2.061 -0.0245
C3–H16 2.055 2.054 0.0010
C4–H17 2.091 2.048 -0.0150
O6–H18 1.889 1.841 -0.0204
C7–H19 1.985 2.048 0.0247
C7–H20 2.137 2.062 -0.0230
N8–H21 1.772 1.897 0.0713
C10–H22 2.102 2.057 -0.0145
C10–H23 2.070 2.056 -0.0042
C10–H24 2.027 2.053 0.0102

**C#Cc1cc([C@H]2CO2)no1**

Energy above the relaxed shape: 0.0057 hartree

atom x y z Fx Fy Fz
C1 -6.329 -3.257 3.275 -0.0263 -0.0146 0.0225
C2 -4.734 -2.329 1.978 0.0225 0.0143 -0.0181
C3 -2.823 -1.213 0.437 -0.0008 -0.0093 0.0071
C4 -0.289 -0.781 0.882 -0.0277 -0.0015 -0.0029
C5 0.460 0.278 -1.425 0.0090 0.0133 -0.0332
C6 2.984 1.242 -2.184 0.0094 0.0003 0.0291
C7 4.535 2.709 -0.340 -0.0175 -0.0349 -0.0218
O8 5.032 0.071 -0.828 -0.0010 0.0106 -0.0028
N9 -1.361 0.412 -3.146 0.0019 -0.0038 0.0174
O10 -3.520 -0.551 -1.941 0.0174 0.0018 0.0101
H11 -7.768 -4.067 4.473 0.0093 0.0048 -0.0082
H12 0.786 -1.165 2.568 -0.0016 0.0007 -0.0032
H13 3.341 1.550 -4.148 -0.0025 -0.0007 -0.0089
H14 5.888 3.989 -1.011 0.0180 0.0143 -0.0101
H15 3.769 3.072 1.450 -0.0101 0.0047 0.0229

Bond to hydrogen, length, relaxed length, force on H away from its neighbour:
C1–H11 2.040 2.007 -0.0133
C4–H12 2.036 2.028 -0.0036
C6–H13 2.020 2.044 0.0081
C7–H14 1.980 2.043 0.0250
C7–H15 1.981 2.045 0.0255

**CC(=O)OCC(=O)SCc1ccc(C)cc1**

Energy above the relaxed shape: 0.0370 hartree

atom x y z Fx Fy Fz
C1 0.983 8.304 -5.872 -0.0002 -0.0008 0.0001
C2 -0.824 6.132 -5.994 -0.0003 0.0013 -0.0009
O3 -3.081 6.265 -6.163 -0.0010 -0.0001 0.0001
O4 0.443 3.901 -5.870 0.0009 -0.0074 0.0000
C5 -1.110 1.713 -5.825 0.0450 -0.0522 -0.0214
C6 -2.062 1.079 -3.195 0.0052 -0.0046 -0.0025
O7 -3.640 -0.534 -2.878 -0.0012 0.0005 0.0001
S8 -0.611 2.819 -0.739 0.0002 0.0004 -0.0004
C9 -2.205 1.364 1.934 -0.0003 -0.0007 -0.0004
C10 -0.878 -0.953 2.885 -0.0002 0.0004 0.0000
C11 -1.684 -3.357 2.178 -0.0006 0.0002 -0.0003
C12 -0.426 -5.491 3.052 0.0005 -0.0004 0.0003
C13 1.660 -5.288 4.645 0.0000 0.0002 -0.0001
C14 2.982 -7.600 5.630 -0.0002 0.0003 0.0004
C15 2.461 -2.874 5.344 -0.0006 -0.0003 -0.0004
C16 1.209 -0.737 4.479 0.0005 0.0003 0.0004
H17 2.401 8.116 -7.347 0.0001 0.0001 -0.0001
H18 1.952 8.262 -4.058 0.0000 0.0001 0.0000
H19 -0.048 10.060 -6.082 0.0000 -0.0001 0.0000
H20 -2.743 1.928 -7.054 0.0030 -0.0039 -0.0028
H21 0.421 -0.311 -6.658 -0.0514 0.0666 0.0278
H22 -2.265 2.833 3.371 0.0000 0.0004 0.0003
H23 -4.121 0.941 1.320 0.0002 0.0001 0.0002
H24 -3.286 -3.547 0.924 0.0002 0.0000 0.0000
H25 -1.076 -7.345 2.483 0.0000 -0.0001 -0.0001
H26 2.692 -9.207 4.381 0.0000 -0.0003 -0.0002
H27 5.006 -7.277 5.810 0.0001 0.0000 0.0000
H28 2.266 -8.116 7.493 0.0001 0.0000 -0.0001
H29 4.077 -2.668 6.579 0.0004 0.0001 0.0002
H30 1.864 1.119 5.043 -0.0002 -0.0004 -0.0001

Bond to hydrogen, length, relaxed length, force on H away from its neighbour:
C1–H17 2.055 2.055 0.0001
C1–H18 2.057 2.057 0.0000
C1–H19 2.047 2.047 -0.0001
C5–H20 2.055 2.055 -0.0011
C5–H21 2.671 2.054 -0.0886
C9–H22 2.056 2.056 0.0005
C9–H23 2.056 2.056 -0.0003
C11–H24 2.043 2.043 -0.0002
C12–H25 2.045 2.045 0.0001
C14–H26 2.056 2.056 0.0004
C14–H27 2.057 2.057 0.0001
C14–H28 2.061 2.061 -0.0001
C15–H29 2.044 2.044 0.0004
C16–H30 2.047 2.047 -0.0005

**CC#C[C@H]1O[C@@H]1CCl**

Energy above the relaxed shape: 0.0349 hartree

atom x y z Fx Fy Fz
C1 -5.780 2.938 0.448 -0.0434 0.0423 0.0510
C2 -3.398 1.767 0.952 0.1110 -0.0534 -0.0074
C3 -1.240 0.721 1.143 -0.1121 0.0595 -0.0190
C4 1.174 -0.459 1.170 -0.0161 0.0133 0.0029
O5 1.067 -3.067 1.433 0.0253 -0.0156 -0.0164
C6 2.174 -1.884 -0.932 -0.0745 -0.0263 -0.0008
C7 4.809 -2.283 -1.286 0.0683 -0.0177 0.0190
Cl8 5.991 0.005 -3.416 0.0028 0.0070 -0.0103
H9 -7.108 2.266 2.037 0.0116 0.0042 -0.0289
H10 -6.730 2.739 -1.412 0.0151 -0.0028 0.0128
H11 -5.677 5.075 1.031 0.0011 -0.0360 -0.0199
H12 2.476 0.528 2.287 0.0233 0.0095 0.0192
H13 0.842 -2.236 -2.515 0.0153 0.0058 0.0097
H14 5.893 -1.904 0.536 -0.0164 -0.0109 -0.0223
H15 5.377 -4.189 -2.055 -0.0112 0.0210 0.0103

Bond to hydrogen, length, relaxed length, force on H away from its neighbour:
C1–H9 2.177 2.057 -0.0295
C1–H10 2.098 2.055 -0.0179
C1–H11 2.217 2.056 -0.0399
C4–H12 1.979 2.048 0.0309
C6–H13 2.099 2.048 -0.0180
C7–H14 2.154 2.052 -0.0290
C7–H15 2.132 2.053 -0.0255

**O=C(O)c1cccc(/C=C\[C@H]2CO2)c1**

Energy above the relaxed shape: 0.0933 hartree

atom x y z Fx Fy Fz
O1 -7.071 4.123 -0.720 -0.0001 -0.0004 0.0000
C2 -4.999 5.061 -0.817 -0.0001 0.0010 0.0000
O3 -4.649 7.588 -0.807 0.0002 -0.0002 -0.0002
C4 -2.595 3.627 -0.955 -0.0006 0.0003 0.0007
C5 -0.262 4.839 -1.115 0.0009 -0.0005 -0.0001
C6 1.928 3.396 -1.259 -0.0012 0.0005 0.0012
C7 1.795 0.774 -1.216 -0.0011 0.0000 -0.0003
C8 -0.537 -0.459 -1.018 -0.0168 0.0211 -0.0130
C9 -0.736 -3.234 -0.984 -0.0881 0.1177 -0.0712
C10 0.914 -4.231 0.283 0.0231 -0.2599 0.0160
C11 2.904 -4.067 1.896 0.0575 0.0597 0.0489
C12 4.366 -5.945 3.299 -0.0067 -0.0051 -0.0058
O13 5.409 -4.787 1.098 -0.0016 -0.0012 -0.0011
C14 -2.730 1.001 -0.927 0.0021 0.0025 0.0002
H15 -6.317 8.318 -0.720 -0.0001 0.0000 0.0001
H16 -0.175 6.875 -1.148 0.0000 0.0001 -0.0001
H17 3.744 4.316 -1.420 0.0003 0.0001 -0.0001
H18 3.507 -0.330 -1.381 0.0004 0.0000 -0.0007
H19 -2.304 -4.024 -2.037 0.0063 -0.0073 0.0047
H20 0.506 -6.847 0.014 0.0130 0.0652 0.0076
H21 2.811 -2.172 2.665 0.0152 0.0056 0.0146
H22 3.896 -7.926 3.087 -0.0008 -0.0002 -0.0010
H23 5.258 -5.412 5.061 -0.0014 0.0014 0.0002
H24 -4.569 0.116 -0.813 -0.0002 -0.0002 -0.0003

Bond to hydrogen, length, relaxed length, force on H away from its neighbour:
O3–H15 1.823 1.823 0.0001
C5–H16 2.038 2.038 0.0001
C6–H17 2.042 2.042 0.0003
C7–H18 2.044 2.044 0.0004
C9–H19 2.047 2.047 -0.0044
C10–H20 2.661 2.048 -0.0669
C11–H21 2.047 2.047 0.0100
C12–H22 2.047 2.047 0.0005
C12–H23 2.046 2.046 -0.0001
C14–H24 2.044 2.044 0.0002

**C(=C\[C@H]1CO1)/Oc1ccccc1**

Energy above the relaxed shape: 0.0463 hartree

atom x y z Fx Fy Fz
C1 -0.467 0.631 -2.022 0.0085 -0.0134 0.0492
C2 -0.712 0.322 -4.426 -0.1129 -0.0376 -0.0239
C3 0.735 1.345 -6.362 0.0690 0.0134 -0.0472
C4 1.317 4.028 -6.827 -0.0129 0.0203 0.0121
O5 3.107 2.532 -5.495 -0.0091 0.0003 -0.0074
O6 -2.083 -0.194 -0.196 -0.0097 0.0011 -0.0039
C7 -1.159 -0.876 2.191 -0.0528 0.0110 -0.0437
C8 1.101 -1.939 2.439 0.0985 -0.0137 0.0238
C9 2.048 -2.589 4.977 -0.0752 0.0125 -0.0377
C10 0.269 -2.396 6.977 0.0729 -0.0008 0.0006
C11 -2.007 -1.312 6.481 -0.0596 -0.0050 0.0191
C12 -2.941 -0.740 4.094 0.0289 0.0078 0.0182
H13 1.238 1.329 -1.364 0.0305 0.0212 0.0168
H14 -2.601 -0.582 -5.083 0.0338 0.0117 0.0104
H15 1.116 0.097 -7.971 -0.0040 0.0034 0.0049
H16 1.954 4.805 -8.657 -0.0059 -0.0115 0.0089
H17 0.230 5.393 -5.649 0.0119 -0.0095 -0.0082
H18 2.453 -1.915 0.739 -0.0232 -0.0074 0.0308
H19 3.789 -3.475 5.146 0.0305 -0.0101 0.0059
H20 1.001 -2.765 8.937 -0.0169 0.0014 -0.0223
H21 -3.347 -1.205 8.059 0.0055 0.0042 -0.0056
H22 -4.752 0.087 3.775 -0.0079 0.0008 -0.0008

Bond to hydrogen, length, relaxed length, force on H away from its neighbour:
C1–H13 1.956 2.046 0.0398
C2–H14 2.195 2.043 -0.0370
C3–H15 2.072 2.049 -0.0066
C4–H16 2.088 2.045 -0.0139
C4–H17 2.105 2.044 -0.0169
C8–H18 2.172 2.041 -0.0386
C9–H19 1.961 2.040 0.0322
C10–H20 2.125 2.041 -0.0266
C11–H21 2.073 2.043 -0.0076
C12–H22 2.016 2.043 0.0076

**N#CC[SiH2]CC(N)=O**

Energy above the relaxed shape: 0.0084 hartree

atom x y z Fx Fy Fz
N1 -3.027 -3.246 -2.751 0.0185 0.0251 -0.0086
C2 -1.625 -1.581 -3.177 -0.0244 -0.0361 0.0153
C3 0.249 0.380 -3.333 0.0058 -0.0082 -0.0208
Si4 2.821 -0.074 -0.959 0.0105 0.0081 0.0222
C5 1.312 -0.771 2.207 -0.0430 -0.0027 -0.0180
C6 -0.734 1.255 2.866 0.0526 -0.0065 -0.0129
N7 -3.095 0.604 2.288 -0.0352 0.0229 0.0095
O8 -0.060 3.342 3.601 -0.0130 -0.0075 0.0028
H9 -0.688 2.144 -3.111 -0.0058 0.0181 0.0041
H10 1.018 0.332 -5.253 0.0019 0.0027 0.0022
H11 4.438 2.275 -0.780 -0.0087 -0.0104 -0.0038
H12 4.394 -2.260 -1.646 0.0000 -0.0002 -0.0032
H13 2.688 -0.797 3.650 0.0156 0.0006 0.0164
H14 0.366 -2.658 2.100 0.0106 0.0114 0.0005
H15 -4.453 1.910 2.695 0.0085 -0.0076 -0.0038
H16 -3.685 -1.006 1.513 0.0061 -0.0097 -0.0019

Bond to hydrogen, length, relaxed length, force on H away from its neighbour:
C3–H9 2.010 2.062 0.0190
C3–H10 2.069 2.059 -0.0014
Si4–H11 2.857 2.780 -0.0137
Si4–H12 2.779 2.785 0.0009
C5–H13 1.994 2.059 0.0226
C5–H14 2.114 2.061 -0.0149
N7–H15 1.928 1.896 -0.0119
N7–H16 1.882 1.898 0.0072

**CP(C)/C=C\C(=O)OCc1ccco1**

Energy above the relaxed shape: 0.0096 hartree

atom x y z Fx Fy Fz
C1 1.413 -4.682 -1.084 0.0124 0.0822 -0.0211
P2 2.529 -4.571 2.141 0.0012 -0.0079 0.0057
C3 1.803 -7.904 2.839 0.0015 -0.0007 0.0058
C4 -0.148 -3.200 3.806 -0.0009 0.0006 -0.0006
C5 -0.975 -0.803 3.769 -0.0001 -0.0008 0.0003
C6 0.245 1.172 2.242 0.0002 0.0010 -0.0007
O7 2.081 0.869 0.915 -0.0002 0.0000 0.0003
O8 -0.927 3.413 2.536 0.0002 -0.0008 0.0001
C9 0.119 5.447 1.051 -0.0001 0.0006 0.0000
C10 -0.734 5.353 -1.609 0.0005 -0.0005 -0.0002
C11 0.289 4.364 -3.744 -0.0004 0.0003 0.0000
C12 -1.492 4.828 -5.724 0.0002 0.0000 0.0003
C13 -3.456 6.056 -4.632 -0.0002 0.0000 -0.0002
O14 -3.035 6.397 -2.126 -0.0002 0.0002 0.0003
H15 1.636 -2.595 -1.911 -0.0045 -0.0432 0.0180
H16 2.628 -5.772 -2.243 0.0098 -0.0173 -0.0083
H17 -0.524 -5.104 -1.321 -0.0199 -0.0124 -0.0002
H18 2.014 -8.246 4.856 -0.0001 -0.0017 0.0009
H19 3.158 -9.100 1.854 0.0001 0.0003 -0.0002
H20 -0.100 -8.439 2.255 0.0002 0.0006 0.0001
H21 -1.123 -4.481 5.080 -0.0001 -0.0001 0.0000
H22 -2.561 -0.214 4.915 0.0002 0.0000 0.0000
H23 -0.563 7.153 1.965 0.0001 -0.0002 -0.0001
H24 2.168 5.359 1.134 -0.0001 -0.0001 0.0000
H25 2.075 3.402 -3.858 0.0001 -0.0001 0.0000
H26 -1.331 4.320 -7.684 0.0000 0.0000 -0.0002
H27 -5.210 6.789 -5.344 0.0001 0.0000 0.0001

Bond to hydrogen, length, relaxed length, force on H away from its neighbour:
C1–H15 2.256 2.051 -0.0470
C1–H16 2.002 2.059 0.0202
C1–H17 1.997 2.059 0.0220
C3–H18 2.057 2.057 0.0012
C3–H19 2.058 2.058 0.0000
C3–H20 2.061 2.061 -0.0004
C4–H21 2.053 2.053 0.0001
C5–H22 2.043 2.043 -0.0002
C9–H23 2.052 2.052 -0.0002
C9–H24 2.053 2.053 -0.0001
C11–H25 2.032 2.032 0.0001
C12–H26 2.031 2.031 0.0002
C13–H27 2.030 2.030 -0.0001